## Calculated bonds broken and formed (gas phase, 298.15 K, bond dissociation enthalpies in kJ/mol, ±2 kJ/mol)

CC(C)(C)C1CCC1 (tert-butylcyclobutane) + Br (hydrogen bromide) -> CC(C)(C)C1CCC1Br + [H][H] (hydrogen): ΔH 38.9 kJ/mol
  broken: C-H in CC(C)(C)C1CCC1 (tert-butylcyclobutane) 417.0, Br-H in Br (hydrogen bromide) 364.7
  formed: C-Br in CC(C)(C)C1CCC1Br 307.4, H-H in [H][H] (hydrogen) 435.4

CC(C)C1CCC1 (isopropylcyclobutane) + OO (hydrogen peroxide) -> CC(O)C1CCC1 + CO (methanol): ΔH -203.7 kJ/mol
  broken: C-C in CC(C)C1CCC1 (isopropylcyclobutane) 370.0, O-O in OO (hydrogen peroxide) 209.5
  formed: C-O in CC(O)C1CCC1 399.1, C-O in CO (methanol) 384.1